Proton affinity by substituent (calculated, isolated molecules, 298.15 K, from a machine-learned potential, ±0.5 kcal/mol)

substituent: molecule, product, proton affinity (kcal/mol)
nitro: CC#Cc1cc([N+](=O)[O-])on1, CC#Cc1cc([N+](=O)[O-])o[nH+]1, 195.4
carbamoyl: CC#Cc1cc(C(N)=O)on1, CC#Cc1cc(C(N)=O)o[nH+]1, 205.8
H: CC#Cc1ccon1, CC#Cc1cco[nH+]1, 209.2
carboxymethyl: CC#Cc1cc(CC(=O)O)on1, CC#Cc1cc(CC(=O)O)o[nH+]1, 214.0
tert-butyl: CC#Cc1cc(C(C)(C)C)on1, CC#Cc1cc(C(C)(C)C)o[nH+]1, 217.0
amino: CC#Cc1cc(N)on1, CC#Cc1cc(N)o[nH+]1, 220.3